Calculated geometry (gas phase, Å, at the energy minimum)

13
C5H6O2
H -1.50 0.09 0.48
C 0.33 -1.69 -0.64
C -1.17 2.10 1.03
C -0.80 0.91 0.53
H -2.18 2.27 1.39
C 1.07 -0.43 -0.46
O 1.13 -2.64 -1.18
H 0.58 -3.43 -1.28
O -0.83 -1.91 -0.38
H 2.10 -0.45 -0.77
H 1.21 1.55 0.13
H -0.48 2.93 1.09
C 0.55 0.70 0.06

Structure: C=C/C=C\C(=O)O

21
C9H12
C -0.90 0.59 -2.96
H -1.80 0.32 4.55
H 1.14 -0.03 -4.64
C -0.02 -0.30 3.61
C -0.42 -0.03 2.24
C 0.80 -0.20 -1.24
C -0.01 0.01 -0.19
H -0.47 -0.29 5.67
H -1.01 0.41 -0.34
H 1.37 -0.65 1.34
C -0.80 -0.08 4.67
H -1.68 -0.09 -2.61
H -1.02 0.73 -4.03
H 2.34 -0.59 -3.35
H 0.98 -0.70 3.75
H -1.41 0.37 2.09
H 1.79 -0.60 -1.06
C 1.36 -0.20 -3.60
C 0.38 -0.25 1.18
C 0.46 0.05 -2.63
H -1.07 1.55 -2.46

Structure: C=C/C=C/C=C/C(=C)C

21
C9H12
C -1.01 0.26 -0.74
H -2.09 0.36 -0.81
C 2.12 0.09 -1.11
H 3.12 0.11 -1.54
C -1.39 -0.27 1.62
H -2.87 -0.71 3.86
C -0.55 -0.09 0.59
H 2.08 0.81 -0.29
C 1.10 0.42 -2.17
H -0.93 0.73 -2.75
C -0.96 -0.62 2.96
H -2.46 -0.16 1.46
H 2.55 0.66 -3.70
C 1.50 0.68 -3.43
H 1.94 -0.90 -0.70
C -0.33 0.47 -1.88
H -1.44 -1.06 4.97
H 0.51 -0.21 0.77
H 0.11 -0.72 3.11
C -1.80 -0.81 3.98
H 0.79 0.92 -4.20

Structure: C=C/C=C/C=C\C(=C)C